## Computed conformers (gas phase, atoms numbered as in the SMILES, hydrogens last, ±0.1 kcal/mol)

### CC(C)(CNN)N1CCc2nn(CN)cc21

| conformer | shape | energy above the lowest (kcal/mol) |
| --- | --- | --- |
| 1 | C1-C2-C4-N5 -170°; C2-C4-N5-N6 -64°; C4-N5-N6-H26 28°; C1-C2-N7-C8 74°; N11-N12-C13-N14 73° | 0.00 |
| 2 | C1-C2-C4-N5 -63°; C2-C4-N5-N6 -171°; C4-N5-N6-H26 32°; C1-C2-N7-C8 -49°; N11-N12-C13-N14 -93° | 1.20 |
| 3 | C1-C2-C4-N5 -55°; C2-C4-N5-N6 -178°; C4-N5-N6-H26 85°; C1-C2-N7-C8 -47°; N11-N12-C13-N14 72° | 1.25 |
| 4 | C1-C2-C4-N5 54°; C2-C4-N5-N6 175°; C4-N5-N6-H26 31°; C1-C2-N7-C8 -51°; N11-N12-C13-N14 72° | 1.42 |

### FC[C@@H]1CC[C@H]1c1ccc(F)cc1

| conformer | shape | energy above the lowest (kcal/mol) |
| --- | --- | --- |
| 1 | F1-C2-C3-C4 52°; C5-C6-C7-C8 47° | 0.00 |
| 2 | F1-C2-C3-C4 173°; C5-C6-C7-C8 49° | 1.11 |
| 3 | F1-C2-C3-C4 -69°; C5-C6-C7-C8 128° | 1.30 |
| 4 | F1-C2-C3-C4 49°; C5-C6-C7-C8 -143° | 1.98 |

### NC(=O)c1ccnc(O)c1

| conformer | shape | energy above the lowest (kcal/mol) |
| --- | --- | --- |
| 1 | H11-N1-C2-O3 162°; N1-C2-C4-C5 159°; N7-C8-O9-H15 0° | 0.00 |
| 2 | H11-N1-C2-O3 162°; N1-C2-C4-C5 -22°; N7-C8-O9-H15 0° | 0.21 |
| 3 | H11-N1-C2-O3 -8°; N1-C2-C4-C5 19°; N7-C8-O9-H15 179° | 4.45 |
| 4 | H11-N1-C2-O3 9°; N1-C2-C4-C5 156°; N7-C8-O9-H15 179° | 5.45 |

### C1CCOCC1

| conformer | shape | energy above the lowest (kcal/mol) |
| --- | --- | --- |
| 1 | differs in other angles | 0.00 |
| 2 | differs in other angles | 5.66 |